**Calculated geometry and vibrations of NC(=O)[C@@H](O)/C=C/C(=O)C(F)F, C6H7F2NO3 (isolated molecules, Å, at the energy minimum)**

Harmonic vibrations (cm^-1): 21, 43, 52, 77, 101, 124, 196, 243, 285, 303, 324, 354, 418, 431, 484, 518, 549, 592, 641, 686, 730, 739, 843, 885, 938, 1015, 1100, 1101, 1121, 1141, 1157, 1209, 1261, 1294, 1324, 1360, 1375, 1379, 1401, 1449, 1630, 1687, 1772, 1773, 3003, 3139, 3174, 3180, 3602, 3665, 3737
Zero-point energy: 357 kJ/mol
Entropy at 298.15 K (vibrations below 60 cm^-1 counted as 60): 470.3 J/(mol K)
Rotational constants (GHz): 1.818, 0.395, 0.370

19
NC(=O)[C@@H](O)/C=C/C(=O)C(F)F
N 1.4639 -2.0223 0.6162
C 0.2053 -2.4795 0.4705
O -0.1786 -3.5629 0.8688
C -0.7685 -1.5712 -0.3001
O -2.0487 -2.1244 -0.2172
C -0.7690 -0.1800 0.2475
C -0.2111 0.8606 -0.3789
C -0.2078 2.2029 0.2390
O -0.7105 2.4768 1.3051
C 0.5112 3.2955 -0.5482
F -0.0171 3.3800 -1.7919
F 1.8152 2.9422 -0.6863
H 1.6950 -1.0722 0.3940
H 2.1199 -2.5809 1.1307
H -0.4217 -1.5506 -1.3403
H -1.9226 -2.9953 0.1913
H -1.2446 -0.0360 1.2111
H 0.2431 0.7555 -1.3563
H 0.4468 4.2618 -0.0550